**Deprotonation enthalpies (computed, isolated molecules, 298.15 K, ±0.5 kcal/mol)**

**Cc1cccc(CCC(N)=O)c1**

ion formed: atom; deprotonation enthalpy (kcal/mol)
- Cc1cccc(CCC([NH-])=O)c1: N; 357.6
- Cc1cccc(C[CH-]C(N)=O)c1: C; 370.1

**Cc1cccc(CCCN)c1**

- Cc1cccc(CCC[NH-])c1: N; 391.0

**Cc1cccc(CC[N+](=O)[O-])c1**

- Cc1cccc(C[CH-][N+](=O)[O-])c1: C; 352.2